## Torsional energies, calculated (isolated molecules, the rest relaxed at each angle, atoms numbered as in the SMILES, hydrogens last, from a machine-learned potential, ±0.1 kcal/mol)

### CC[N@@]1C[C@@H]1C#N

C1-C2-N3-C4 angle (degrees): relative energy (kcal/mol)
- 0: 4.0
- 30: 5.2
- 60: 2.0
- 90: 0.1
- 120: 2.0
- 150: 3.5
- 180: 1.3
- 210: 0.0
- 240: 3.1
- 270: 5.2
- 300: 3.5
- 330: 3.1

### CSC1=CCCS1(=O)=O

C1-S2-C3-C4 angle (degrees): relative energy (kcal/mol)
- 0: 1.0
- 30: 1.6
- 60: 2.3
- 90: 1.4
- 120: 0.2
- 150: 0.0
- 180: 0.5
- 210: 0.0
- 240: 0.2
- 270: 1.4
- 300: 2.3
- 330: 1.6